## Geometry and vibrations (computed, isolated molecules, Å, at the energy minimum)

### CC(=O)O[C@H](CC(=O)O)Cc1cccs1, C10H12O4S

Harmonic vibrations (cm^-1): 25, 34, 43, 49, 57, 73, 91, 119, 170, 209, 247, 265, 309, 360, 436, 471, 497, 506, 538, 576, 611, 626, 645, 662, 680, 703, 712, 762, 843, 855, 868, 895, 915, 921, 972, 992, 1037, 1061, 1070, 1074, 1096, 1120, 1178, 1194, 1214, 1239, 1280, 1297, 1307, 1357, 1366, 1392, 1400, 1412, 1442, 1463, 1478, 1480, 1485, 1487, 1579, 1797, 1810, 3061, 3066, 3067, 3101, 3118, 3124, 3140, 3182, 3203, 3223, 3253, 3769
Zero-point energy: 551.2 kJ/mol
Entropy at 298.15 K (vibrations below 60 cm^-1 counted as 60): 531.1 J/(mol K)
Rotational constants (GHz): 0.605, 0.455, 0.296

27
CC(=O)O[C@H](CC(=O)O)Cc1cccs1 C10H12O4S
C -0.162 -2.806 2.753
C 0.301 -1.402 2.504
O 0.542 -0.582 3.351
O 0.412 -1.165 1.182
C 0.854 0.156 0.802
C -0.326 1.105 0.915
C 0.035 2.525 0.590
O 1.140 2.939 0.347
O -1.049 3.323 0.610
C 1.422 0.019 -0.605
C 0.397 -0.199 -1.672
C 0.036 0.681 -2.657
C -0.987 0.181 -3.510
C -1.385 -1.075 -3.157
S -0.529 -1.647 -1.788
H -1.145 -2.947 2.306
H -0.208 -2.986 3.821
H 0.519 -3.509 2.278
H 1.643 0.464 1.484
H -1.135 0.792 0.255
H -0.709 1.091 1.936
H -0.734 4.214 0.410
H 1.960 0.937 -0.835
H 2.147 -0.796 -0.589
H 0.499 1.651 -2.763
H -1.402 0.726 -4.344
H -2.136 -1.690 -3.622

### C=C[C@H](N/C=C/N(C)C)Oc1ccccc1, C13H18N2O

Harmonic vibrations (cm^-1): 14, 30, 40, 62, 75, 121, 132, 144, 202, 220, 252, 260, 275, 303, 353, 382, 417, 418, 433, 465, 503, 534, 542, 604, 624, 632, 704, 723, 759, 771, 825, 836, 853, 882, 904, 934, 940, 959, 978, 984, 997, 1016, 1021, 1046, 1080, 1097, 1099, 1118, 1126, 1136, 1170, 1179, 1185, 1197, 1244, 1271, 1316, 1324, 1330, 1338, 1356, 1366, 1371, 1390, 1444, 1448, 1469, 1489, 1491, 1498, 1509, 1516, 1529, 1533, 1634, 1651, 1700, 1721, 2952, 2966, 3038, 3079, 3080, 3125, 3129, 3145, 3160, 3181, 3182, 3189, 3199, 3206, 3210, 3213, 3257, 3554
Zero-point energy: 761.8 kJ/mol
Entropy at 298.15 K (vibrations below 60 cm^-1 counted as 60): 536.5 J/(mol K)
Rotational constants (GHz): 0.573, 0.394, 0.279

34
C=C[C@H](N/C=C/N(C)C)Oc1ccccc1 C13H18N2O
C 0.593 3.326 -1.855
C 1.379 2.792 -0.925
C 0.905 2.011 0.265
N 1.591 0.748 0.348
C 1.296 -0.174 -0.686
C 0.890 -1.429 -0.447
N 0.573 -2.400 -1.401
C 1.151 -3.700 -1.117
C 0.754 -1.997 -2.775
O -0.515 1.891 0.156
C -1.173 1.247 1.162
C -2.404 0.688 0.820
C -3.167 0.045 1.782
C -2.709 -0.059 3.094
C -1.481 0.493 3.428
C -0.708 1.149 2.472
H -0.479 3.216 -1.810
H 1.018 3.884 -2.676
H 2.455 2.902 -0.974
H 1.153 2.570 1.171
H 1.468 0.326 1.257
H 1.427 0.215 -1.684
H 0.760 -1.763 0.578
H 2.238 -3.717 -1.277
H 0.954 -3.965 -0.079
H 0.692 -4.451 -1.758
H 1.804 -1.765 -3.011
H 0.423 -2.802 -3.427
H 0.153 -1.113 -2.981
H -2.738 0.766 -0.204
H -4.120 -0.383 1.505
H -3.302 -0.565 3.841
H -1.115 0.424 4.443
H 0.234 1.590 2.765

### CC(=O)Oc1ccnc(C=O)c1, C8H7NO3

Harmonic vibrations (cm^-1): 34, 63, 92, 106, 128, 190, 210, 278, 327, 397, 450, 471, 536, 568, 600, 668, 686, 738, 796, 846, 891, 922, 987, 992, 1012, 1025, 1032, 1071, 1116, 1173, 1237, 1281, 1285, 1306, 1390, 1411, 1453, 1479, 1487, 1512, 1620, 1640, 1762, 1832, 2987, 3068, 3144, 3187, 3187, 3221, 3237
Zero-point energy: 365.7 kJ/mol
Entropy at 298.15 K (vibrations below 60 cm^-1 counted as 60): 437.0 J/(mol K)
Rotational constants (GHz): 2.015, 0.533, 0.443

19
CC(=O)Oc1ccnc(C=O)c1 C8H7NO3
C -3.170 -1.410 -1.133
C -2.003 -0.475 -1.138
O -1.754 0.354 -1.963
O -1.224 -0.704 -0.032
C -0.116 0.091 0.180
C -0.168 1.477 0.147
C 0.994 2.175 0.455
N 2.147 1.593 0.785
C 2.161 0.258 0.812
C 3.463 -0.359 1.188
O 3.641 -1.552 1.252
C 1.064 -0.544 0.518
H -3.736 -1.281 -2.048
H -2.821 -2.436 -1.041
H -3.797 -1.196 -0.270
H -1.073 2.000 -0.115
H 0.992 3.257 0.435
H 4.258 0.371 1.406
H 1.143 -1.620 0.561

### C#CC[C@H](CCl)N=O, C5H6ClNO

Harmonic vibrations (cm^-1): 52, 78, 138, 146, 213, 267, 333, 342, 487, 540, 652, 658, 675, 727, 806, 881, 936, 979, 1037, 1135, 1190, 1219, 1272, 1323, 1334, 1384, 1474, 1476, 1605, 2179, 3038, 3072, 3105, 3117, 3171, 3462
Zero-point energy: 266.2 kJ/mol
Entropy at 298.15 K (vibrations below 60 cm^-1 counted as 60): 390.4 J/(mol K)
Rotational constants (GHz): 1.967, 1.392, 0.950

14
C#CC[C@H](CCl)N=O C5H6ClNO
C 0.555 1.461 -2.275
C 0.015 0.613 -1.611
C -0.619 -0.390 -0.761
C -0.474 -0.018 0.706
C 0.955 0.090 1.204
Cl 1.833 -1.450 1.002
N -1.185 -0.945 1.645
O -1.781 -1.837 1.101
H 1.026 2.197 -2.878
H -0.169 -1.367 -0.934
H -1.675 -0.478 -1.008
H -0.943 0.952 0.904
H 1.493 0.845 0.640
H 0.969 0.327 2.263

### CC/C(=N/CCc1ccccc1)OC, C12H17NO

Harmonic vibrations (cm^-1): 36, 51, 67, 80, 100, 116, 133, 204, 225, 243, 258, 287, 343, 377, 412, 436, 498, 510, 568, 594, 628, 633, 711, 763, 766, 790, 818, 860, 890, 928, 974, 987, 1002, 1005, 1019, 1048, 1050, 1067, 1101, 1109, 1121, 1133, 1170, 1178, 1182, 1198, 1217, 1233, 1252, 1272, 1303, 1332, 1356, 1366, 1379, 1401, 1421, 1475, 1484, 1485, 1488, 1496, 1507, 1510, 1512, 1514, 1532, 1630, 1652, 1737, 3030, 3036, 3042, 3046, 3053, 3067, 3090, 3100, 3112, 3130, 3143, 3152, 3167, 3172, 3183, 3191, 3203
Zero-point energy: 706.7 kJ/mol
Entropy at 298.15 K (vibrations below 60 cm^-1 counted as 60): 497.4 J/(mol K)
Rotational constants (GHz): 0.975, 0.553, 0.493

31
CC/C(=N/CCc1ccccc1)OC C12H17NO
C 2.227 -2.532 -0.789
C 2.145 -1.336 0.143
C 1.479 -0.144 -0.483
N 1.024 -0.188 -1.663
C 0.304 0.966 -2.174
C -1.206 0.720 -2.043
C -1.642 0.575 -0.612
C -1.704 -0.681 -0.008
C -2.061 -0.813 1.331
C -2.362 0.313 2.088
C -2.302 1.572 1.497
C -1.944 1.698 0.159
O 1.426 1.005 0.252
C 1.469 0.912 1.670
H 1.233 -2.847 -1.096
H 2.721 -3.363 -0.288
H 2.780 -2.283 -1.691
H 3.144 -1.038 0.473
H 1.595 -1.605 1.048
H 0.548 1.070 -3.231
H 0.569 1.894 -1.665
H -1.456 -0.186 -2.596
H -1.734 1.553 -2.510
H -1.471 -1.559 -0.596
H -2.112 -1.797 1.779
H -2.647 0.213 3.126
H -2.541 2.454 2.076
H -1.899 2.680 -0.295
H 0.633 0.322 2.045
H 2.412 0.494 2.021
H 1.374 1.931 2.032

### CC(=O)N1CC[C@]2(OC(F)(F)F)[C@H]([N+](=O)[O-])[C@]12N, C8H10F3N3O4

Harmonic vibrations (cm^-1): 21, 43, 55, 84, 86, 102, 157, 166, 175, 202, 207, 220, 245, 293, 302, 326, 343, 378, 440, 474, 508, 516, 541, 570, 604, 636, 647, 656, 692, 723, 756, 800, 805, 832, 853, 908, 924, 960, 1007, 1028, 1030, 1056, 1060, 1084, 1152, 1183, 1210, 1230, 1239, 1262, 1280, 1284, 1294, 1315, 1320, 1342, 1379, 1393, 1402, 1432, 1480, 1483, 1494, 1503, 1528, 1604, 1661, 1733, 3052, 3056, 3093, 3127, 3137, 3153, 3174, 3253, 3508, 3597
Zero-point energy: 531.5 kJ/mol
Entropy at 298.15 K (vibrations below 60 cm^-1 counted as 60): 544.1 J/(mol K)
Rotational constants (GHz): 0.788, 0.300, 0.281

28
CC(=O)N1CC[C@]2(OC(F)(F)F)[C@H]([N+](=O)[O-])[C@]12N C8H10F3N3O4
C -1.698 -2.423 -1.865
C -0.771 -2.129 -0.719
O 0.029 -2.943 -0.288
N -0.868 -0.883 -0.154
C -1.487 0.278 -0.803
C -0.685 1.495 -0.310
C 0.315 0.950 0.692
O 0.508 1.682 1.875
C 1.309 2.765 1.782
F 0.893 3.623 0.845
F 2.567 2.447 1.483
F 1.293 3.374 2.949
C 1.442 0.027 0.287
N 1.886 -0.133 -1.094
O 1.062 -0.027 -1.996
O 3.070 -0.370 -1.253
C 0.123 -0.523 0.821
N 0.219 -1.187 2.062
H -1.746 -3.498 -1.996
H -1.293 -1.975 -2.774
H -2.694 -2.018 -1.700
H -1.416 0.185 -1.881
H -2.537 0.356 -0.521
H -0.211 2.025 -1.131
H -1.319 2.195 0.230
H 2.269 -0.048 0.970
H 0.372 -2.173 1.892
H -0.631 -1.071 2.597